Geometry (computed, gas phase, Å, at the energy minimum)

**CO[C@@H]1CCCC[C@H]1C, C8H16O**

25
CO[C@@H]1CCCC[C@H]1C
H -2.6855 0.9035 0.1572
H 3.2248 -1.2047 1.8667
C -1.8007 0.4258 -0.2681
H -0.4626 -0.5054 2.7908
C 0.5404 -0.2978 0.2232
O 1.5287 -0.3112 1.2421
C -1.3275 1.1788 -1.5046
H 3.1269 -1.0218 0.1080
H 2.1487 -2.2598 0.9256
C 2.5552 -1.2471 1.0119
H -1.4844 -1.4719 1.7227
H -0.4505 1.3409 1.1254
C -1.2210 -0.4526 2.0138
H 1.3013 1.4686 -0.6883
H -1.1106 2.2162 -1.2339
H -2.1136 0.0157 2.4293
H -0.3031 -0.4707 -2.4251
H 0.2929 1.0976 -2.9367
C -0.7194 0.3271 0.8077
H -2.1165 1.2051 -2.2576
H 1.9161 -0.0098 -1.4154
C -0.0677 0.5382 -2.0727
C 1.0206 0.4612 -1.0077
H 0.3095 -1.3380 -0.0593
H -2.1021 -0.5881 -0.5551

Rotational constants (GHz): 2.243, 1.354, 0.912

**CO[C@@H]1CCCC[C@H]1C#N, C8H13NO**

23
CO[C@@H]1CCCC[C@H]1C#N
H 0.5566 1.2003 -1.7379
H -1.3560 -0.3939 1.5874
H 2.0219 0.3500 0.0830
H 0.4133 2.9110 -0.3477
C -1.2137 0.0948 -1.1412
H 1.9735 2.6264 0.4564
C -0.9484 -1.2097 0.9905
H 0.7452 -0.5378 -1.7903
H -2.6486 -1.3008 -0.3227
H 0.9735 -0.9209 1.9426
C 0.9312 0.2739 0.1712
H -1.6553 0.9460 -0.6180
C 0.8875 2.6007 0.5859
O 0.4580 1.3215 0.9980
C 0.5731 -1.0102 0.9322
H -1.1710 -2.1442 1.5048
N 1.7309 -3.0595 -0.2236
C -1.5667 -1.1926 -0.4024
C 1.2264 -2.1586 0.2975
H -1.6336 0.0808 -2.1471
H 0.6051 3.2954 1.3712
C 0.2986 0.2783 -1.2167
H -1.2015 -2.0510 -0.9730

Rotational constants (GHz): 1.899, 1.097, 0.917

**CO[C@@H]1CCCC[C@@H]1C(=O)O, C8H14O3**

25
CO[C@@H]1CCCC[C@@H]1C(=O)O
O -2.7713 -0.2096 1.3317
H 1.6396 -1.9548 -2.0123
O -0.1427 -0.8996 -1.7904
H 0.4349 -1.4547 0.8125
H -0.2179 2.4678 0.3803
H 1.9155 -0.0568 2.2428
O -2.2117 -1.5715 -0.3159
H -1.6211 1.0762 -1.0343
H -1.5586 -1.5793 -1.0382
H 1.9308 -1.0644 -0.0303
C -1.1014 0.6037 -0.1954
H -1.6890 2.0651 1.2633
C 0.9572 -1.3180 -2.5754
H -0.5123 0.3204 2.5220
H 0.5532 -1.8800 -3.4116
C 1.3459 0.4076 1.4379
H 1.9915 1.1727 0.9957
H 0.7777 0.8245 -1.1785
C 0.0825 1.0616 1.9854
C -0.7651 1.6539 0.8635
C 0.1955 0.0045 -0.7387
C -2.0927 -0.4227 0.3636
H 0.3432 1.8406 2.7021
H 1.5035 -0.4504 -2.9529
C 1.0128 -0.6368 0.3731

Rotational constants (GHz): 1.384, 1.069, 0.723

**CO[C@@H]1CCCC[C@H]1C(=O)O, C8H14O3**

25
CO[C@@H]1CCCC[C@H]1C(=O)O
C 1.2175 2.0163 0.0628
C 0.9326 -1.6252 1.2363
C 1.3454 0.8051 0.9785
H -0.2927 3.0236 -1.1114
C -0.6798 0.9010 -1.1436
H 1.8887 1.8959 -0.7921
O 2.0790 -2.3249 1.1144
H 2.0460 -3.0120 1.7923
H -0.8711 2.3760 0.4127
C -0.5584 -0.3118 -0.2329
O -0.8832 -1.5132 -0.9114
H -2.6322 -1.9041 0.1194
H 1.5161 -0.6863 -0.5757
H -2.4066 -2.7256 -1.4408
H -2.8416 -1.0081 -1.4050
H 0.7378 0.9560 1.8748
H 2.3776 0.6733 1.3048
H -1.7116 1.0069 -1.4810
H -1.2179 -0.1970 0.6365
C 0.8645 -0.4699 0.2728
O 0.1011 -1.8881 2.0664
C -2.2663 -1.7916 -0.9045
H 1.5349 2.9145 0.5937
C -0.2139 2.1702 -0.4372
H -0.0660 0.7189 -2.0298

Rotational constants (GHz): 1.283, 1.032, 0.652